Computed electron affinities of radicals (isolated molecules, 298.15 K, ±3 kJ/mol)

radical: anion; electron affinity (kJ/mol)
- N#Cc1cccc(S(=O)(=O)N[CH]C(N)=O)c1: N#Cc1cccc(S(=O)(=O)N[CH-]C(N)=O)c1; 224
- N#Cc1cccc(S(=O)(=O)N[CH]C(=O)O)c1: N#Cc1cccc(S(=O)(=O)N[CH-]C(=O)O)c1; 247
- N#Cc1cccc(S(=O)(=O)N[CH]C=O)c1: N#Cc1cccc(S(=O)(=O)N[CH-]C=O)c1; 260
- N#Cc1cccc(S(=O)(=O)[N]CC=O)c1: N#Cc1cccc(S(=O)(=O)[N-]CC=O)c1; 379
- N#Cc1cccc(S(=O)(=O)[N]CC(F)(F)F)c1: N#Cc1cccc(S(=O)(=O)[N-]CC(F)(F)F)c1; 382
- N#Cc1cccc(S(=O)(=O)[N]CC(N)=O)c1: N#Cc1cccc(S(=O)(=O)[N-]CC(N)=O)c1; 383
- N#Cc1cccc(S(=O)(=O)NCC([NH])=O)c1: N#Cc1cccc(S(=O)(=O)NCC([NH-])=O)c1; 383
- N#Cc1cccc(S(=O)(=O)[N]CC(=O)O)c1: N#Cc1cccc(S(=O)(=O)[N-]CC(=O)O)c1; 417